Calculated bond dissociation enthalpies (gas phase, 298.15 K, machine-learned potential, ±0.02 eV):

**CC(=O)OCNCCl**

bond	radicals formed	bond dissociation enthalpy (eV)
C-Cl	[CH2]NCOC(C)=O + chlorine atom ([Cl])	3.515
C-O	CC([O])=O + [CH2]NCCl	3.791
C-N	CC(=O)OC[NH] + [CH2]Cl	3.860
C-N	[CH2]OC(C)=O + [NH]CCl	3.940
C-C	methyl radical ([CH3]) + O=[C]OCNCCl	4.131
C-H	CC(=O)OCN[CH]Cl + hydrogen atom ([H])	4.275
C-H	[CH2]C(=O)OCNCCl + hydrogen atom ([H])	4.287
C-H	CC(=O)O[CH]NCCl + hydrogen atom ([H])	4.292
C-O	acetyl radical (C[C]=O) + [O]CNCCl	4.375
N-H	CC(=O)OC[N]CCl + hydrogen atom ([H])	4.452

**CC(=O)OCNCN**

bond	radicals formed	bond dissociation enthalpy (eV)
C-N	[CH2]NCOC(C)=O + amino radical ([NH2])	3.542
C-N	CC(=O)OC[NH] + [CH2]N	3.579
C-O	CC([O])=O + [CH2]NCN	3.783
C-N	[CH2]OC(C)=O + [NH]CN	3.796
C-H	CC(=O)OCN[CH]N + hydrogen atom ([H])	4.008
C-C	methyl radical ([CH3]) + NCNCO[C]=O	4.028
C-H	CC(=O)O[CH]NCN + hydrogen atom ([H])	4.217
C-H	[CH2]C(=O)OCNCN + hydrogen atom ([H])	4.272
N-H	CC(=O)OC[N]CN + hydrogen atom ([H])	4.315
C-O	acetyl radical (C[C]=O) + NCNC[O]	4.352
N-H	CC(=O)OCNC[NH] + hydrogen atom ([H])	4.408

**CC(=O)OCNCOC(C)=O**

bond	radicals formed	bond dissociation enthalpy (eV)
C-O	CC([O])=O + [CH2]NCOC(C)=O	3.727
C-N	[CH2]OC(C)=O + CC(=O)OC[NH]	3.926
C-C	methyl radical ([CH3]) + CC(=O)OCNCO[C]=O	4.040
C-H	CC(=O)O[CH]NCOC(C)=O + hydrogen atom ([H])	4.258
C-H	[CH2]C(=O)OCNCOC(C)=O + hydrogen atom ([H])	4.277
C-O	acetyl radical (C[C]=O) + CC(=O)OCNC[O]	4.292
N-H	CC(=O)OC[N]COC(C)=O + hydrogen atom ([H])	4.504